Calculated geometry (gas phase, Å, at the energy minimum):

20
C5H10N3PS
P -1.13 0.73 -0.69
H -0.89 -1.65 -1.02
N 1.11 -1.74 0.67
C -1.13 -1.05 -0.15
C -0.19 -1.39 0.95
S 0.81 -1.72 3.06
H -0.62 1.28 1.67
C -1.36 1.57 0.93
H 1.23 0.79 -0.05
H -1.30 2.65 0.76
H 1.21 -0.78 -1.99
H 0.75 2.12 -1.10
C 1.21 0.30 -2.16
H -2.15 -1.29 0.16
H 2.24 0.59 -2.36
C 0.66 1.04 -0.95
H 0.62 0.51 -3.05
N -0.52 -1.33 2.23
N 1.79 -1.96 1.75
H -2.35 1.35 1.32

Structure: CC[P@](C)Cc1nnsn1

19
C3H10BNO3S
H 0.79 -0.78 1.47
N 0.48 -2.37 0.19
C -0.63 -0.14 -0.01
H 1.64 1.47 -0.32
O 2.29 0.82 -0.64
H -0.65 0.10 -1.08
B 1.99 -0.46 -0.34
C -2.27 1.99 0.06
O 2.89 -1.43 -0.67
S -0.80 1.41 0.90
H -1.53 -0.71 0.25
H 2.54 -2.28 -0.38
H -0.24 -2.76 0.78
C 0.63 -0.92 0.39
H -2.49 2.97 0.46
H -3.10 1.31 0.27
H -2.07 2.05 -1.01
H 0.21 -2.57 -0.77
O 0.30 2.31 0.46

Structure: C[S@](=O)C[C@@H](N)B(O)O

32
C16H16
H -2.09 -1.13 -2.42
H -2.92 3.83 1.46
H -1.74 2.22 2.93
C 1.67 -1.57 0.60
C -0.98 -1.54 -0.54
C -0.89 0.89 -0.07
C -0.97 1.06 1.31
C -1.70 2.10 1.86
H 4.81 -0.62 1.48
C -0.14 -0.29 -0.66
H -1.25 -1.81 0.47
H -2.94 -2.27 -1.29
H -0.01 -2.52 -2.27
H -1.50 1.68 -1.97
H 4.07 1.43 0.30
C 3.40 0.59 0.39
C -2.29 2.85 -0.35
C -2.01 -1.82 -1.60
C -0.76 -2.67 -1.51
H 1.01 -2.42 0.68
H -0.44 0.37 1.96
C -2.36 3.01 1.03
C 1.25 -0.42 -0.06
C 3.82 -0.56 1.05
H 1.81 1.56 -0.65
H -2.79 3.55 -1.00
H -0.01 -0.09 -1.73
C -1.56 1.80 -0.89
H -0.86 -3.68 -1.15
C 2.95 -1.64 1.15
C 2.13 0.66 -0.16
H 3.26 -2.54 1.66

Structure: c1ccc(C(c2ccccc2)C2CC2)cc1

22
C10H10O2
H 0.37 0.92 -0.91
H -1.02 -1.05 2.60
H -2.95 2.98 0.40
H 0.97 -2.55 2.55
O -1.50 0.87 0.96
C -3.41 2.01 0.24
O -2.24 0.40 -1.12
C 2.62 -0.60 -1.29
H -4.11 2.07 -0.58
H 1.55 0.54 -2.72
H 2.64 -2.32 0.74
H 3.56 -1.12 -1.10
C -0.27 -0.97 1.82
C 1.78 -1.66 0.77
C -2.35 1.00 -0.09
C 0.84 -1.80 1.79
C 1.62 -0.70 -0.23
C 0.51 0.15 -0.18
H 3.26 0.06 -3.19
H -3.92 1.73 1.15
C 2.47 0.04 -2.46
C -0.42 -0.00 0.84

Structure: C=Cc1cccc(OC(C)=O)c1